**Calculated electron affinities of radicals (isolated molecules, 298.15 K, ±0.03 eV)**

{"radical": "COCC(C[NH])CC(F)F", "anion": "COCC(C[NH-])CC(F)F", "electron_affinity_ev": 1.175}
{"radical": "CN(C)[CH]C(=O)CCCO", "anion": "CN(C)[CH-]C(=O)CCCO", "electron_affinity_ev": 1.609}
{"radical": "O=Cc1cccc(NC(=O)[CH]C2CC2)c1", "anion": "O=Cc1cccc(NC(=O)[CH-]C2CC2)c1", "electron_affinity_ev": 1.915}
{"radical": "CN(C)CC(=O)CCC[O]", "anion": "CN(C)CC(=O)CCC[O-]", "electron_affinity_ev": 2.087}
{"radical": "N#C[CH]NS(=O)(=O)c1cccc(F)c1", "anion": "N#C[CH-]NS(=O)(=O)c1cccc(F)c1", "electron_affinity_ev": 2.195}
{"radical": "CN(C)CC(=O)[CH]CCO", "anion": "CN(C)CC(=O)[CH-]CCO", "electron_affinity_ev": 2.304}
{"radical": "CCOc1c(N([O])C(=O)C2(CC)CCCO2)n[nH]c1C(F)(F)F", "anion": "CCOc1c(N([O-])C(=O)C2(CC)CCCO2)n[nH]c1C(F)(F)F", "electron_affinity_ev": 2.356}
{"radical": "N#CC(N)([CH]C(N)=O)C(F)F", "anion": "N#CC(N)([CH-]C(N)=O)C(F)F", "electron_affinity_ev": 2.642}
{"radical": "N#CC([NH])(CC(N)=O)C(F)F", "anion": "N#CC([NH-])(CC(N)=O)C(F)F", "electron_affinity_ev": 2.915}
{"radical": "O=Cc1cccc([N]C(=O)CC2CC2)c1", "anion": "O=Cc1cccc([N-]C(=O)CC2CC2)c1", "electron_affinity_ev": 3.082}
{"radical": "COc1cccc(NC(=O)[CH]C(=O)O)c1", "anion": "COc1cccc(NC(=O)[CH-]C(=O)O)c1", "electron_affinity_ev": 3.147}
{"radical": "COc1cccc([N]C(=O)CC(=O)O)c1", "anion": "COc1cccc([N-]C(=O)CC(=O)O)c1", "electron_affinity_ev": 3.549}
{"radical": "CCOC1=C(C(F)(F)F)[N]N=C1N(O)C(=O)C1(CC)CCCO1", "anion": "CCOc1c(N(O)C(=O)C2(CC)CCCO2)n[n-]c1C(F)(F)F", "electron_affinity_ev": 3.620}
{"radical": "N#CC(N)(CC([NH])=O)C(F)F", "anion": "N#CC(N)(CC([NH-])=O)C(F)F", "electron_affinity_ev": 3.759}
{"radical": "N#CC[N]S(=O)(=O)c1cccc(F)c1", "anion": "N#CC[N-]S(=O)(=O)c1cccc(F)c1", "electron_affinity_ev": 3.873}
{"radical": "COc1cccc(NC(=O)CC([O])=O)c1", "anion": "COc1cccc(NC(=O)CC(=O)[O-])c1", "electron_affinity_ev": 4.376}